Computed bonds broken and formed (isolated molecules, 298.15 K, bond dissociation enthalpies in kJ/mol, machine-learned potential, ±2 kJ/mol)

ClCN1CCCO1 + CCl (chloromethane) -> C (methane) + ClCN1CCC(Cl)O1
Broken: H-C in ClCN1CCCO1 396, C-Cl in CCl (chloromethane) 350
Formed: H-C in C (methane) 438, C-Cl in ClCN1CCC(Cl)O1 347
ΔH = 746 - 785 = -39 kJ/mol

N#CCN1CCCO1 + ClCl (chlorine) -> Cl (hydrogen chloride) + N#CCN1CC(Cl)CO1
Broken: H-C in N#CCN1CCCO1 414, Cl-Cl in ClCl (chlorine) 242
Formed: H-Cl in Cl (hydrogen chloride) 431, C-Cl in N#CCN1CC(Cl)CO1 342
ΔH = 656 - 773 = -117 kJ/mol